Calculated tautomers (isolated molecules, 298.15 K, ±0.2 to 0.7 kcal/mol)

{"tautomer_a": "CN(C)N1CC(c2ccccc2)C=C1O", "tautomer_b": "CN(C)N1CC(c2ccccc2)CC1=O", "delta_h_a_to_b_kcal_per_mol": -21.7, "delta_g_a_to_b_kcal_per_mol": -22.3}
{"tautomer_a": "CC(=O)CN(C)C(O)=CC(C)(C)C", "tautomer_b": "CC(=O)CN(C)C(=O)CC(C)(C)C", "delta_h_a_to_b_kcal_per_mol": -24.8, "delta_g_a_to_b_kcal_per_mol": -25.0}
{"tautomer_a": "CC(O)=CN(C)C(=O)CC(C)(C)C", "tautomer_b": "CC(=O)CN(C)C(=O)CC(C)(C)C", "delta_h_a_to_b_kcal_per_mol": -7.3, "delta_g_a_to_b_kcal_per_mol": -7.8}
{"tautomer_a": "CC(O)=CN(C)C(O)=CC(C)(C)C", "tautomer_b": "CC(=O)CN(C)C(=O)CC(C)(C)C", "delta_h_a_to_b_kcal_per_mol": -33.2, "delta_g_a_to_b_kcal_per_mol": -32.9}
{"tautomer_a": "C=C(O)CN(C)C(=O)CC(C)(C)C", "tautomer_b": "CC(=O)CN(C)C(=O)CC(C)(C)C", "delta_h_a_to_b_kcal_per_mol": -8.7, "delta_g_a_to_b_kcal_per_mol": -9.6}
{"tautomer_a": "COC(O)=CCCCCC1CC1", "tautomer_b": "COC(=O)CCCCCC1CC1", "delta_h_a_to_b_kcal_per_mol": -25.7, "delta_g_a_to_b_kcal_per_mol": -25.8}
{"tautomer_a": "C=CC=S", "tautomer_b": "C=C=CS", "delta_h_a_to_b_kcal_per_mol": 14.9, "delta_g_a_to_b_kcal_per_mol": 14.2}
{"tautomer_a": "C=CCCC(C=C(O)OC)CN", "tautomer_b": "C=CCCC(CN)CC(=O)OC", "delta_h_a_to_b_kcal_per_mol": -22.0, "delta_g_a_to_b_kcal_per_mol": -22.2}
{"tautomer_a": "C=C(O)CC(O)=CSC", "tautomer_b": "CSCC(=O)CC(C)=O", "delta_h_a_to_b_kcal_per_mol": -17.2, "delta_g_a_to_b_kcal_per_mol": -18.2}
{"tautomer_a": "CSC=C(O)CC(C)=O", "tautomer_b": "CSCC(=O)CC(C)=O", "delta_h_a_to_b_kcal_per_mol": -9.3, "delta_g_a_to_b_kcal_per_mol": -9.8}
{"tautomer_a": "C=C(O)CC(=O)CSC", "tautomer_b": "CSCC(=O)CC(C)=O", "delta_h_a_to_b_kcal_per_mol": -10.2, "delta_g_a_to_b_kcal_per_mol": -11.3}
{"tautomer_a": "CSC=C(O)C=C(C)O", "tautomer_b": "CSCC(=O)CC(C)=O", "delta_h_a_to_b_kcal_per_mol": -8.8, "delta_g_a_to_b_kcal_per_mol": -9.8}
{"tautomer_a": "C#Cc1cccnc1NC(=C)O", "tautomer_b": "C#Cc1cccnc1NC(C)=O", "delta_h_a_to_b_kcal_per_mol": -17.2, "delta_g_a_to_b_kcal_per_mol": -17.6}
{"tautomer_a": "C#Cc1ccc[nH]c1=NC(C)=O", "tautomer_b": "C#Cc1cccnc1NC(C)=O", "delta_h_a_to_b_kcal_per_mol": -7.6, "delta_g_a_to_b_kcal_per_mol": -7.5}
{"tautomer_a": "C#Cc1cccnc1N=C(C)O", "tautomer_b": "C#Cc1cccnc1NC(C)=O", "delta_h_a_to_b_kcal_per_mol": -5.3, "delta_g_a_to_b_kcal_per_mol": -5.5}
{"tautomer_a": "C#Cc1ccc[nH]c1=NC(=C)O", "tautomer_b": "C#Cc1cccnc1NC(C)=O", "delta_h_a_to_b_kcal_per_mol": -32.3, "delta_g_a_to_b_kcal_per_mol": -32.6}
{"tautomer_a": "C#Cc1ccc2c(c1)OC(=O)C2", "tautomer_b": "C#Cc1ccc2cc(O)oc2c1", "delta_h_a_to_b_kcal_per_mol": 13.0, "delta_g_a_to_b_kcal_per_mol": 13.0}